## Conformers, calculated (gas phase, atoms numbered as in the SMILES, hydrogens last, from a machine-learned potential, ±0.4 kJ/mol)

### NCCC(=O)C(=O)CCCl

{"conformer": "1", "shape": "H11-N1-C2-C3 -173°; N1-C2-C3-C4 48°; C2-C3-C4-O5 92°; C3-C4-C6-O7 -33°; C4-C6-C8-C9 -170°", "relative_energy_kj_per_mol": 0.00}
{"conformer": "2", "shape": "H11-N1-C2-C3 -66°; N1-C2-C3-C4 -41°; C2-C3-C4-O5 131°; C3-C4-C6-O7 -29°; C4-C6-C8-C9 179°", "relative_energy_kj_per_mol": 0.37}
{"conformer": "3", "shape": "H11-N1-C2-C3 167°; N1-C2-C3-C4 -41°; C2-C3-C4-O5 134°; C3-C4-C6-O7 -36°; C4-C6-C8-C9 -167°", "relative_energy_kj_per_mol": 0.45}
{"conformer": "4", "shape": "H11-N1-C2-C3 -166°; N1-C2-C3-C4 -65°; C2-C3-C4-O5 -4°; C3-C4-C6-O7 5°; C4-C6-C8-C9 180°", "relative_energy_kj_per_mol": 1.12}
{"conformer": "5", "shape": "H11-N1-C2-C3 -166°; N1-C2-C3-C4 -66°; C2-C3-C4-O5 -2°; C3-C4-C6-O7 -3°; C4-C6-C8-C9 -161°", "relative_energy_kj_per_mol": 1.67}

### NCCC(=O)C(=O)CCc1ccccc1

{"conformer": "1", "shape": "H16-N1-C2-C3 -68°; N1-C2-C3-C4 71°; C2-C3-C4-O5 5°; C3-C4-C6-O7 -10°; C4-C6-C8-C9 -97°", "relative_energy_kj_per_mol": 0.00}
{"conformer": "2", "shape": "H16-N1-C2-C3 -167°; N1-C2-C3-C4 -65°; C2-C3-C4-O5 -4°; C3-C4-C6-O7 5°; C4-C6-C8-C9 166°", "relative_energy_kj_per_mol": 2.37}
{"conformer": "3", "shape": "H16-N1-C2-C3 -65°; N1-C2-C3-C4 -52°; C2-C3-C4-O5 -90°; C3-C4-C6-O7 28°; C4-C6-C8-C9 -179°", "relative_energy_kj_per_mol": 2.41}
{"conformer": "4", "shape": "H16-N1-C2-C3 166°; N1-C2-C3-C4 65°; C2-C3-C4-O5 5°; C3-C4-C6-O7 -6°; C4-C6-C8-C9 -75°", "relative_energy_kj_per_mol": 4.70}
{"conformer": "5", "shape": "H16-N1-C2-C3 73°; N1-C2-C3-C4 73°; C2-C3-C4-O5 23°; C3-C4-C6-O7 -18°; C4-C6-C8-C9 -60°", "relative_energy_kj_per_mol": 5.36}